Enthalpies of isomers of C6H9NO4 (calculated, gas phase, 298.15 K, ±0.5 kcal/mol)

{"isomer": "CC(=O)CC/C(=N\\O)C(=O)O", "enthalpy_above_the_lowest_of_these_kcal_per_mol": 44.8}
{"isomer": "CC(=O)N[C@@H]1C[C@H](O)OC1=O", "enthalpy_above_the_lowest_of_these_kcal_per_mol": 0.0}
{"isomer": "COCOC(=O)/C=C/C(N)=O", "enthalpy_above_the_lowest_of_these_kcal_per_mol": 28.1}
{"isomer": "C#CCC(OC)(OC)[N+](=O)[O-]", "enthalpy_above_the_lowest_of_these_kcal_per_mol": 142.5}
{"isomer": "COCC(=O)/N=C\\C(=O)OC", "enthalpy_above_the_lowest_of_these_kcal_per_mol": 49.9}
{"isomer": "O=C(O)[C@@H]1CC(=O)N(CO)C1", "enthalpy_above_the_lowest_of_these_kcal_per_mol": 0.8}
{"isomer": "CC(=O)O/C=C/C(=O)OCN", "enthalpy_above_the_lowest_of_these_kcal_per_mol": 20.1}
{"isomer": "CC(=O)OC/C(=N/O)[C@@H]1CO1", "enthalpy_above_the_lowest_of_these_kcal_per_mol": 82.9}